**Reaction enthalpies from bond strengths (calculated, gas phase, 298.15 K, bond dissociation enthalpies in kJ/mol, machine-learned potential, ±2 kJ/mol)**

NCCC(=O)CCO + methane (C) → methanol (CO) + CCC(=O)CCN: ΔH 31 kJ/mol
  broken: O-C in NCCC(=O)CCO 402, C-H in methane (C) 438
  formed: O-C in methanol (CO) 384, C-H in CCC(=O)CCN 425

CC(C)CC(=O)CBr + hydrogen chloride (Cl) → CC(Cl)CC(=O)CBr + methane (C): ΔH 9 kJ/mol
  broken: C-C in CC(C)CC(=O)CBr 372, Cl-H in hydrogen chloride (Cl) 431
  formed: C-Cl in CC(Cl)CC(=O)CBr 356, C-H in methane (C) 438